## Tautomeric equilibria (calculated, isolated molecules, 298.15 K, ±0.02 eV)

tautomer A: tautomer B, ΔH (A to B) (eV), ΔG (A to B) (eV)
- CN(C)c1c[nH]c(Cc2ccccc2)n1: CN(C)c1cnc(Cc2ccccc2)[nH]1, 0.133, 0.132
- CN(C)c1c[nH]c(Cc2ccccc2)n1: CN(C)C1=CNC(=Cc2ccccc2)N1, 1.014, 1.021
- CN(C)c1c[nH]c(Cl)n1: CN(C)c1cnc(Cl)[nH]1, 0.126, 0.124
- CN(C)c1c[nH]c(F)n1: CN(C)c1cnc(F)[nH]1, 0.133, 0.129
- CN(C)c1c[nH]c(N(C)C)n1: CN(C)c1cnc(N(C)C)[nH]1, 0.146, 0.146